# Conformers (computed, isolated molecules, atoms numbered as in the SMILES, hydrogens last, machine-learned potential, ±0.4 kJ/mol)

## CC(=O)OCC=C=C[N+](=O)[O-]

| conformer | shape | relative energy (kJ/mol) |
| --- | --- | --- |
| 1 | C1-C2-O4-C5 179°; C2-O4-C5-C6 75°; O4-C5-C6-C7 115°; C7-C8-N9-O10 179° | 0.0 |
| 2 | C1-C2-O4-C5 178°; C2-O4-C5-C6 -82°; O4-C5-C6-C7 120°; C7-C8-N9-O10 -1° | 1.6 |
| 3 | C1-C2-O4-C5 -180°; C2-O4-C5-C6 177°; O4-C5-C6-C7 -2°; C7-C8-N9-O10 178° | 2.5 |
| 4 | C1-C2-O4-C5 180°; C2-O4-C5-C6 177°; O4-C5-C6-C7 124°; C7-C8-N9-O10 -1° | 3.5 |

## CC(C)(C)C=C=CCC1CCC1

| conformer | shape | relative energy (kJ/mol) |
| --- | --- | --- |
| 1 | C1-C2-C5-C6 119°; C6-C7-C8-C9 -1°; C7-C8-C9-C10 -71° | 0.0 |
| 2 | C1-C2-C5-C6 -1°; C6-C7-C8-C9 117°; C7-C8-C9-C10 -67° | 1.8 |
| 3 | C1-C2-C5-C6 -1°; C6-C7-C8-C9 118°; C7-C8-C9-C10 65° | 2.5 |
| 4 | C1-C2-C5-C6 -119°; C6-C7-C8-C9 118°; C7-C8-C9-C10 -52° | 3.8 |
| 5 | C1-C2-C5-C6 1°; C6-C7-C8-C9 -104°; C7-C8-C9-C10 -49° | 4.9 |

## CC(C)(C)C=C=CCS

| conformer | shape | relative energy (kJ/mol) |
| --- | --- | --- |
| 1 | C1-C2-C5-C6 -4°; C6-C7-C8-S9 -116°; C7-C8-S9-H23 58° | 0.0 |
| 2 | C1-C2-C5-C6 0°; C6-C7-C8-S9 -118°; C7-C8-S9-H23 58° | 0.8 |
| 3 | C1-C2-C5-C6 119°; C6-C7-C8-S9 109°; C7-C8-S9-H23 64° | 4.0 |
| 4 | C1-C2-C5-C6 -120°; C6-C7-C8-S9 111°; C7-C8-S9-H23 166° | 4.4 |
| 5 | C1-C2-C5-C6 121°; C6-C7-C8-S9 -115°; C7-C8-S9-H23 -164° | 5.7 |

## CC(C)(C)C=C=CC[N+](=O)[O-]

| conformer | shape | relative energy (kJ/mol) |
| --- | --- | --- |
| 1 | C1-C2-C5-C6 120°; C6-C7-C8-N9 106°; C7-C8-N9-O10 81° | 0.0 |
| 2 | C1-C2-C5-C6 1°; C6-C7-C8-N9 107°; C7-C8-N9-O10 77° | 0.0 |
| 3 | C1-C2-C5-C6 120°; C6-C7-C8-N9 117°; C7-C8-N9-O10 64° | 2.1 |

## CC(C)(C)C=C=CCc1ccccc1

| conformer | shape | relative energy (kJ/mol) |
| --- | --- | --- |
| 1 | C1-C2-C5-C6 -126°; C6-C7-C8-C9 7°; C7-C8-C9-C10 93° | 0.0 |
| 2 | C1-C2-C5-C6 -120°; C6-C7-C8-C9 120°; C7-C8-C9-C10 -83° | 4.7 |
| 3 | C1-C2-C5-C6 121°; C6-C7-C8-C9 115°; C7-C8-C9-C10 -91° | 4.8 |
| 4 | C1-C2-C5-C6 110°; C6-C7-C8-C9 109°; C7-C8-C9-C10 94° | 5.1 |

## CC(C)(C)C=C=CCc1ccncc1

| conformer | shape | relative energy (kJ/mol) |
| --- | --- | --- |
| 1 | C1-C2-C5-C6 -124°; C6-C7-C8-C9 5°; C7-C8-C9-C10 97° | 0.0 |
| 2 | C1-C2-C5-C6 118°; C6-C7-C8-C9 6°; C7-C8-C9-C10 91° | 0.0 |
| 3 | C1-C2-C5-C6 -10°; C6-C7-C8-C9 107°; C7-C8-C9-C10 93° | 5.2 |
| 4 | C1-C2-C5-C6 118°; C6-C7-C8-C9 70°; C7-C8-C9-C10 81° | 7.3 |